**Calculated tautomeric equilibria (gas phase, 298.15 K, ±0.014 eV)**

| tautomer A | tautomer B | ΔH (A to B) (eV) | ΔG (A to B) (eV) |
| --- | --- | --- | --- |
| C=CC=CC=CN | CC=CC=CC=N | -0.100 | -0.110 |
| C=CC=CC=CN | C=CC=CCC=N | 0.189 | 0.166 |